# Calculated isomers (isolated molecules, 298.15 K)

## C10H10S (±0.2 kcal/mol)

isomer	ΔH relative to the lowest isomer listed (kcal/mol)
C=C[C@@H]1[C@H]2[C@H](c3cccs3)[C@@H]12	0.0
C=C[C@H]1[C@H]2[C@H](c3cccs3)[C@@H]12	0.2

## C7H7NO2 (±0.2 kcal/mol)

isomer	ΔH relative to the lowest isomer listed (kcal/mol)
C#CC/C=C/C=C/[N+](=O)[O-]	0.0
C#CC/C=C\C=C\[N+](=O)[O-]	2.4
C#CC/C=C/C=C\[N+](=O)[O-]	2.5
C#CC/C=C\C=C/[N+](=O)[O-]	5.3

## C10H17N3S (±0.6 kcal/mol)

isomer	ΔH relative to the lowest isomer listed (kcal/mol)
CSc1cc(N(C)C)nc(C(C)C)n1	0.0
Cc1n[nH]nc1[C@H](C)C1CCSCC1	13.6
CSC[C@H](C)c1ncncc1N(C)C	18.2
CC(C)(C)n1nnc2c1CCSCC2	19.0
NNC1(Cc2cncs2)CCCCC1	23.5

## C10H16FN3OS2 (±0.3 kcal/mol)

isomer	ΔH relative to the lowest isomer listed (kcal/mol)
CO[C@]1(N(C#N)[C@H]2[C@H](F)[C@H]2N(C)C)CSCS1	0.0
CO[C@]1(N(C#N)[C@H]2[C@H](F)[C@@H]2N(C)C)CSCS1	0.5
CO[C@]1(N(C#N)[C@H]2[C@@H](F)[C@@H]2N(C)C)CSCS1	0.9
CO[C@]1(N(C#N)[C@H]2[C@@H](F)[C@H]2N(C)C)CSCS1	5.2

## C13H16O2 (±0.2 kcal/mol)

isomer	ΔH relative to the lowest isomer listed (kcal/mol)
CC(C)[C@H]1C[C@@H](c2ccccc2)OC1=O	0.0
CC(C)[C@H]1C[C@H](c2ccccc2)OC1=O	0.1

## C7H10O4 (±0.2 kcal/mol)

isomer	ΔH relative to the lowest isomer listed (kcal/mol)
CC(=O)[C@H]1C[C@@H](CO)C(=O)O1	0.0
CC(=O)[C@H]1C[C@H](CO)C(=O)O1	0.4

## C9H8N2 (±0.2 kcal/mol)

isomer	ΔH relative to the lowest isomer listed (kcal/mol)
C/C(=C\C#N)c1ccncc1	0.0
C/C(=C/C#N)c1ccncc1	1.3

## C7H5BrF3NO (±0.6 kcal/mol)

isomer	ΔH relative to the lowest isomer listed (kcal/mol)
FC(F)(F)ONc1cccc(Br)c1	0.0
ONc1cc(Br)ccc1C(F)(F)F	0.2